**Computed reaction enthalpies from bond strengths (isolated molecules, 298.15 K, bond dissociation enthalpies in kJ/mol, from a machine-learned potential, ±2 kJ/mol)**

COc1ccc(N)nn1 + CCl -> C + Nc1ccc(OCCl)nn1
Broken: H-C in COc1ccc(N)nn1 413, C-Cl in CCl 350
Formed: H-C in C 438, C-Cl in Nc1ccc(OCCl)nn1 346
ΔH = 763 - 784 = -21 kJ/mol

OCC1CCCC(C(F)(F)F)C1 + ClCl -> OCCl + FC(F)(F)C1CCCC(Cl)C1
Broken: C-C in OCC1CCCC(C(F)(F)F)C1 360, Cl-Cl in ClCl 242
Formed: C-Cl in OCCl 348, C-Cl in FC(F)(F)C1CCCC(Cl)C1 358
ΔH = 602 - 706 = -104 kJ/mol

O=C(Br)Cc1ccco1 + C -> CC(=O)Cc1ccco1 + Br
Broken: C-Br in O=C(Br)Cc1ccco1 291, C-H in C 438
Formed: C-C in CC(=O)Cc1ccco1 359, Br-H in Br 365
ΔH = 729 - 724 = 5 kJ/mol